Geometry and vibrations, calculated (gas phase, Å, at the energy minimum):

**C#Cc1cc[nH]c(=O)c1, C7H5NO**

Harmonic vibrations (cm^-1): 128, 140, 166, 337, 425, 440, 443, 543, 564, 632, 652, 663, 702, 741, 749, 779, 893, 913, 950, 1010, 1118, 1166, 1220, 1267, 1345, 1438, 1506, 1567, 1670, 1752, 2170, 3223, 3229, 3248, 3462, 3616
Zero-point energy: 64.1 kcal/mol
Entropy at 298.15 K (vibrations below 60 cm^-1 counted as 60): 355.7 J/(mol K)
Rotational constants (GHz): 3.636, 1.211, 0.909

14
C#Cc1cc[nH]c(=O)c1 C7H5NO
N -0.2584 -0.0425 -1.9907
H -0.3946 -0.0397 -2.9887
O -0.5479 2.2080 -2.0641
H 0.5770 -0.0016 4.3820
H 0.3394 -2.1502 0.5332
C -0.3341 1.2128 -1.3910
H -0.1884 2.1312 0.5597
C 0.1550 -1.2281 0.0087
C 0.0947 0.0183 0.7147
C -0.1388 1.1849 0.0446
H 0.0015 -2.1036 -1.9394
C 0.4394 0.0023 3.3291
C 0.2814 0.0212 2.1333
C -0.0263 -1.2130 -1.3315

**C=CCc1cc[nH]c(=O)c1, C8H9NO**

Harmonic vibrations (cm^-1): 38, 77, 138, 171, 263, 288, 396, 430, 477, 514, 560, 599, 672, 710, 751, 771, 798, 884, 903, 926, 940, 950, 968, 1011, 1023, 1115, 1128, 1182, 1220, 1236, 1274, 1318, 1329, 1363, 1446, 1457, 1482, 1511, 1589, 1676, 1692, 1751, 3038, 3089, 3142, 3156, 3206, 3214, 3231, 3238, 3617
Zero-point energy: 97.2 kcal/mol
Entropy at 298.15 K (vibrations below 60 cm^-1 counted as 60): 392.9 J/(mol K)
Rotational constants (GHz): 3.307, 0.763, 0.650

19
C=CCc1cc[nH]c(=O)c1 C8H9NO
O 2.1855 -1.1460 2.9661
H -0.8876 0.7536 -3.9260
C 1.2245 0.1363 1.2021
H -1.6718 -2.3731 1.3807
H -1.7443 -0.5348 -0.3000
C -0.9149 -0.6326 0.3826
C 1.2812 -0.9394 2.1711
H 0.9295 0.2823 -2.3811
H 0.1886 -2.5299 2.8077
C -0.8976 1.1479 -2.9205
C 0.0952 0.9004 -2.0682
N 0.1686 -1.7772 2.1388
H 2.0643 0.8162 1.1989
C 0.1428 1.4136 -0.6588
H 1.0243 2.0405 -0.5177
H -1.7432 1.7592 -2.6325
H -0.7375 2.0331 -0.4744
C 0.1786 0.2897 0.3453
C -0.8862 -1.6397 1.2859

**CC(=O)c1cc[nH]c(=O)c1, C7H7NO2**

Harmonic vibrations (cm^-1): 51, 140, 167, 172, 192, 354, 397, 408, 492, 495, 553, 610, 650, 705, 725, 750, 798, 893, 897, 961, 966, 1010, 1049, 1080, 1109, 1215, 1254, 1274, 1356, 1400, 1452, 1479, 1487, 1506, 1586, 1671, 1749, 1754, 3051, 3123, 3170, 3222, 3225, 3252, 3614
Zero-point energy: 82.1 kcal/mol
Entropy at 298.15 K (vibrations below 60 cm^-1 counted as 60): 386.6 J/(mol K)
Rotational constants (GHz): 2.659, 0.963, 0.710

17
CC(=O)c1cc[nH]c(=O)c1 C7H7NO2
H 1.0553 1.1876 -1.8762
C -0.2956 -0.1748 0.9230
H -0.8377 -1.0286 1.2991
H -2.0017 -2.0326 -0.5167
H 0.9634 2.6409 2.0409
H -0.4878 -2.8638 -0.1866
C 0.7776 1.0996 -0.8397
H -1.2099 -2.9653 -1.8082
N 0.7260 1.9238 1.3742
C 1.0876 2.0569 0.0632
H 1.6233 2.9588 -0.1886
O 0.0723 -0.9652 -2.5507
C 0.0609 -0.0503 -0.3858
O -0.2448 0.8000 3.0941
C -0.2779 -1.1074 -1.3982
C -1.0452 -2.3221 -0.9504
C 0.0343 0.8423 1.9067